# Conformers of CSCO[SiH3], computed (isolated molecules, atoms numbered as in the SMILES, hydrogens last, machine-learned potential, ±0.4 kJ/mol)

conformer	shape	ΔE (kJ/mol)
1	C1-S2-C3-O4 66°; S2-C3-O4-Si5 178°	0.00
2	C1-S2-C3-O4 -168°; S2-C3-O4-Si5 69°	7.05
3	C1-S2-C3-O4 -180°; S2-C3-O4-Si5 -179°	12.63